Isomers (computed, isolated molecules, 298.15 K, machine-learned potential, ±1 kJ/mol):

C13H17O2P:

| isomer | enthalpy above the lowest of these (kJ/mol) |
| --- | --- |
| CP(C)[C@H]1CC[C@H](Oc2ccccc2)C1=O | 4 |
| CP(C)[C@H]1CC[C@@H](Oc2ccccc2)C1=O | 0 |

C13H20N4O2:

| isomer | enthalpy above the lowest of these (kJ/mol) |
| --- | --- |
| c1ncc2c(n1)CN[C@H](OC[C@@H]1NCCO1)CCC2 | 6 |
| c1ncc2c(n1)CN[C@H](OC[C@H]1NCCO1)CCC2 | 0 |

C8H10N2O:

| isomer | enthalpy above the lowest of these (kJ/mol) |
| --- | --- |
| C/[N+]([O-])=C\c1ccc(N)cc1 | 25 |
| C/[N+]([O-])=C/c1ccc(N)cc1 | 0 |

C10H13NO2:

| isomer | enthalpy above the lowest of these (kJ/mol) |
| --- | --- |
| COc1ccc(C/N=C\CO)cc1 | 28 |
| COc1ccc(C/N=C/CO)cc1 | 0 |